# Isomers, computed (gas phase, 298.15 K)

## C11H14N2O2 (±0.03 eV)

| isomer | enthalpy above the lowest of these (eV) |
| --- | --- |
| NC[C@H](O)/C=C/C(=O)c1ccc(N)cc1 | 0.000 |
| CN(C)C(=O)/C=C\[C@H](O)c1ccncc1 | 0.241 |
| COC(CN)(OC)c1ccc(C#N)cc1 | 0.518 |
| NCC(=O)/C=C/[C@H](O)c1ccc(N)cc1 | 0.205 |

## C4H8F2N2O2 (±0.02 eV)

| isomer | enthalpy above the lowest of these (eV) |
| --- | --- |
| CN(C)N(C(=O)O)C(F)F | 0.632 |
| NCN[C@H](C(=O)O)C(F)F | 0.000 |

## C7H10F3NS (±0.01 eV)

| isomer | enthalpy above the lowest of these (eV) |
| --- | --- |
| FC(F)(F)[C@]12CCN[C@H]1CSC2 | 0.000 |
| FC(F)(F)[C@]12CCN[C@@H]1CSC2 | 0.598 |

## C7H9NO2 (±0.009 eV)

| isomer | enthalpy above the lowest of these (eV) |
| --- | --- |
| C#CCC(=O)/N=C/CCO | 0.000 |
| C#CCC(=O)/N=C\CCO | 0.075 |

## C8H14O (±0.018 eV)

| isomer | enthalpy above the lowest of these (eV) |
| --- | --- |
| O[C@H]1CC[C@H](C2CC2)C1 | 1.078 |
| C=C[C@H]1CC[C@@H]1COC | 2.066 |
| CC[C@H]1CC[C@@H]1C(C)=O | 0.779 |
| CC(=O)[C@H]1CC[C@H](C)C1 | 0.000 |

## C12H16N4O2 (±0.03 eV)

| isomer | enthalpy above the lowest of these (eV) |
| --- | --- |
| O=[N+]([O-])c1cc(/C=C/[C@H]2CCCCCN2)ncn1 | 2.993 |
| COC(=O)c1cc(/N=N/C2CCNCC2)ccn1 | 0.789 |
| COC(=O)[C@H]1CNCC[C@@H]1/N=C/c1ncccn1 | 0.000 |

## C5H9NO3 (±0.018 eV)

| isomer | enthalpy above the lowest of these (eV) |
| --- | --- |
| COC(O)(O)CCC#N | 0.140 |
| COC[C@](O)(C#N)OC | 1.336 |
| CC(=O)CC(=O)[C@H](N)O | 0.000 |

## C7H12N2O2 (±0.009 eV)

| isomer | enthalpy above the lowest of these (eV) |
| --- | --- |
| O=[N+]([O-])[C@H]1CN[C@H]2CC[C@@H]2C1 | 0.270 |
| O=[N+]([O-])[C@H]1CN[C@H]2CC[C@H]2C1 | 0.000 |
| O=[N+]([O-])[C@H]1CN[C@@H]2CC[C@@H]2C1 | 0.002 |
| O=[N+]([O-])[C@H]1CN[C@@H]2CC[C@H]2C1 | 0.306 |